Effects of one substituent (calculated, isolated molecules, 298.15 K, ±3 kJ/mol)

**Bond dissociation enthalpy**

substituent: molecule | product | bond dissociation enthalpy (kJ/mol)
propynyl: CC#CCNC(=O)CF | CC#CCN[C]=O + [CH2]F | 373
acetoxy: CC(=O)OCNC(=O)CF | CC(=O)OCN[C]=O + [CH2]F | 373
cyclopropyl: O=C(CF)NCC1CC1 | O=[C]NCC1CC1 + [CH2]F | 373
fluoro: O=C(CF)NCF | O=[C]NCF + [CH2]F | 374
carboxy: O=C(O)CNC(=O)CF | O=[C]NCC(=O)O + [CH2]F | 375

bromo: O=C(NC(S)Br)c1ccccc1 | O=[C]c1ccccc1 + [NH]C(S)Br | 392
phenyl: O=C(NC(S)c1ccccc1)c1ccccc1 | O=[C]c1ccccc1 + [NH]C(S)c1ccccc1 | 400
ethynyl: C#CC(S)NC(=O)c1ccccc1 | C#CC([NH])S + O=[C]c1ccccc1 | 402
methoxycarbonyl: COC(=O)C(S)NC(=O)c1ccccc1 | COC(=O)C([NH])S + O=[C]c1ccccc1 | 402
methylsulfonyl: CS(=O)(=O)C(S)NC(=O)c1ccccc1 | CS(=O)(=O)C([NH])S + O=[C]c1ccccc1 | 404

**Deprotonation enthalpy**

substituent: molecule | product | deprotonation enthalpy (kJ/mol)
mercapto: COP(=O)(OC)OCC(=O)CS | COP(=O)(OC)O[CH-]C(=O)CS | 1442
bromo: COP(=O)(OC)OCC(=O)CBr | COP(=O)(OC)O[CH-]C(=O)CBr | 1444
hydroxymethyl: COP(=O)(OC)OCC(=O)CCO | COP(=O)(OC)O[CH-]C(=O)CCO | 1449
methylthio: COP(=O)(OC)OCC(=O)CSC | COP(=O)(OC)O[CH-]C(=O)CSC | 1459
phenyl: COP(=O)(OC)OCC(=O)Cc1ccccc1 | COP(=O)(OC)O[CH-]C(=O)Cc1ccccc1 | 1469